## Geometry and vibrations (computed, isolated molecules, Å, at the energy minimum)

### CC(C)(C#N)CCc1ccccc1, C12H15N

Frequencies (harmonic, cm-1): 25, 35, 76, 95, 149, 181, 224, 240, 251, 273, 333, 368, 380, 391, 411, 515, 561, 577, 614, 629, 704, 716, 768, 778, 835, 860, 911, 930, 957, 967, 988, 1005, 1011, 1019, 1044, 1050, 1074, 1099, 1154, 1174, 1196, 1198, 1237, 1249, 1273, 1317, 1331, 1344, 1366, 1391, 1406, 1427, 1480, 1489, 1494, 1498, 1506, 1508, 1520, 1534, 1633, 1654, 2281, 3028, 3042, 3044, 3044, 3073, 3098, 3122, 3125, 3132, 3139, 3166, 3169, 3186, 3195, 3208
Zero-point energy: 6.538 eV
Entropy at 298.15 K (vibrations below 60 cm^-1 counted as 60): 469.9 J/(mol K)
Rotational constants (GHz): 1.774, 0.374, 0.345

28
CC(C)(C#N)CCc1ccccc1 C12H15N
H -1.2740 1.1446 0.2154
H -0.0953 -1.7387 2.1685
H 2.3495 3.2827 0.7496
H 3.2657 1.0331 -1.0448
H 0.9823 2.5088 1.5481
H 0.3903 0.1035 -1.3700
H 1.4290 -0.2599 -0.0028
C -2.1392 -1.2798 -0.4853
C -2.3132 -3.5364 0.3421
H -2.7453 -4.5251 0.2838
C 1.8149 2.3418 0.8689
C -2.6958 -2.5513 -0.5625
H -2.4430 -0.5139 -1.1880
C 0.3634 2.7688 -1.0500
C 2.5295 1.7251 -1.4531
N -0.4130 3.5048 -1.4906
C -0.5551 0.3881 0.5370
H 2.2116 1.3595 -2.4279
H -1.0769 -3.9983 2.0349
H 2.4911 1.6127 1.3158
H -3.4297 -2.7720 -1.3249
C -0.8219 -1.9660 1.3982
C -1.3753 -3.2400 1.3247
H -0.2719 0.6228 1.5637
C 1.3421 1.8200 -0.4908
C 0.6739 0.4400 -0.3704
H 3.0018 2.6972 -1.5844
C -1.1955 -0.9722 0.4947

### C[S@@](=O)C[C@@](O)(C#N)Cc1ccccc1, C11H13NO2S

Frequencies (harmonic, cm-1): 31, 42, 62, 88, 133, 138, 167, 206, 210, 241, 270, 320, 325, 351, 370, 396, 414, 454, 492, 567, 613, 625, 631, 690, 709, 715, 716, 743, 780, 845, 863, 868, 907, 936, 957, 980, 991, 1009, 1019, 1046, 1051, 1066, 1074, 1108, 1130, 1174, 1204, 1205, 1237, 1269, 1300, 1335, 1345, 1349, 1367, 1439, 1457, 1466, 1477, 1488, 1491, 1535, 1632, 1655, 2279, 3051, 3061, 3063, 3116, 3129, 3152, 3167, 3178, 3183, 3191, 3199, 3210, 3565
Zero-point energy: 6.033 eV
Entropy at 298.15 K (vibrations below 60 cm^-1 counted as 60): 506.1 J/(mol K)
Rotational constants (GHz): 0.982, 0.331, 0.320

28
C[S@@](=O)C[C@@](O)(C#N)Cc1ccccc1 C11H13NO2S
H 1.0312 -0.2181 0.8350
C -0.6737 1.3584 -0.5648
C 0.1240 0.6850 -1.6462
O 2.5042 -2.9802 -0.7714
H 1.0204 -2.1861 2.3602
C -2.0228 1.0567 -0.3751
H 1.5915 -3.7927 1.8473
H -0.4739 0.5431 -2.5461
H 1.8736 -1.9494 -2.1275
H 2.3748 0.1143 -0.2764
S 2.4314 -2.1248 0.4526
H 0.9713 2.5474 0.1331
C -0.0699 2.2892 0.2821
H -0.3086 3.6194 1.9470
H -2.6971 3.0552 2.2797
C -0.7911 2.8973 1.3036
C 1.1763 -2.8466 1.5086
O 1.4210 -1.1270 -2.3896
C -2.7466 1.6628 0.6456
C 1.5796 -0.5894 -0.0304
H 0.9895 1.2887 -1.9195
C -2.1325 2.5820 1.4890
H -3.7910 1.4189 0.7785
C 0.6867 -0.7010 -1.2745
C -0.4532 -1.6212 -1.0273
N -1.3623 -2.3127 -0.8446
H 0.2553 -3.0118 0.9577
H -2.5081 0.3426 -1.0266

### Cc1ccc(CN(C)[N+](=O)[O-])cc1, C9H12N2O2

Frequencies (harmonic, cm-1): 18, 29, 53, 89, 109, 161, 197, 220, 267, 345, 361, 393, 414, 445, 470, 546, 608, 649, 658, 720, 768, 787, 824, 854, 859, 872, 941, 968, 993, 1009, 1019, 1042, 1065, 1124, 1140, 1159, 1205, 1229, 1246, 1284, 1311, 1334, 1342, 1368, 1377, 1418, 1446, 1460, 1484, 1492, 1497, 1502, 1515, 1555, 1604, 1623, 1665, 3040, 3046, 3085, 3107, 3130, 3133, 3162, 3163, 3176, 3177, 3182, 3201
Zero-point energy: 5.563 eV
Entropy at 298.15 K (vibrations below 60 cm^-1 counted as 60): 466.4 J/(mol K)
Rotational constants (GHz): 1.679, 0.459, 0.421

25
Cc1ccc(CN(C)[N+](=O)[O-])cc1 C9H12N2O2
H -1.2847 2.8146 -3.0246
C -1.8898 2.6471 -2.1355
C -1.2020 0.1882 0.6830
C 0.9223 -0.6396 1.7678
C 0.1897 0.2268 0.7765
N 1.2126 -1.9873 1.2639
H 2.4756 -3.1082 0.0379
C 0.8936 1.0577 -0.0934
C 0.2259 1.8274 -1.0385
N 0.1419 -2.8572 1.2547
O 0.2035 -3.7996 0.4805
C -1.8648 0.9592 -0.2640
H 1.5616 -1.8547 -0.8238
H 1.9736 1.1088 -0.0295
O -0.7611 -2.6511 2.0531
H 1.8931 -0.2071 2.0042
H 0.3628 -0.7501 2.6899
H 0.7905 2.4664 -1.7053
H -2.9446 0.9157 -0.3239
H -1.7628 -0.4516 1.3502
H 2.8973 -1.4009 0.2580
C 2.0810 -2.1014 0.1031
H -2.1242 3.6218 -1.7059
C -1.1639 1.7895 -1.1383
H -2.8271 2.1857 -2.4401

### Fc1ccnc(Cl)n1, C4H2ClFN2

Frequencies (harmonic, cm-1): 166, 222, 271, 445, 452, 488, 557, 674, 731, 783, 847, 949, 1002, 1006, 1096, 1227, 1249, 1331, 1374, 1482, 1612, 1628, 3200, 3246
Zero-point energy: 1.614 eV
Entropy at 298.15 K (vibrations below 60 cm^-1 counted as 60): 333.0 J/(mol K)
Rotational constants (GHz): 3.597, 1.292, 0.950

10
Fc1ccnc(Cl)n1 C4H2ClFN2
C -0.7689 -0.4781 0.7840
C -0.3496 -1.1047 -0.3798
H -0.4868 1.3558 1.8652
C -0.2283 0.7765 0.9899
H -1.4617 -0.9429 1.4652
Cl 2.0464 1.3199 -2.0339
C 0.9373 0.6234 -0.9214
F -0.8130 -2.3089 -0.6671
N 0.4900 -0.5893 -1.2412
N 0.6348 1.3483 0.1392

### NC(=O)c1cc(C(=O)O)n[nH]1, C5H5N3O3

Frequencies (harmonic, cm-1): 58, 81, 120, 125, 168, 230, 256, 323, 447, 506, 532, 565, 612, 631, 640, 673, 710, 749, 775, 793, 853, 999, 1027, 1093, 1104, 1198, 1223, 1284, 1358, 1385, 1448, 1486, 1520, 1593, 1636, 1758, 1840, 3277, 3615, 3640, 3728, 3754
Zero-point energy: 3.088 eV
Entropy at 298.15 K (vibrations below 60 cm^-1 counted as 60): 413.3 J/(mol K)
Rotational constants (GHz): 3.235, 0.595, 0.503

16
NC(=O)c1cc(C(=O)O)n[nH]1 C5H5N3O3
H 0.3455 -0.9630 -3.3925
N -0.1657 -1.4229 -0.0102
C 0.4612 0.7778 -2.6848
C -0.1365 -0.3016 0.7464
H -0.3208 -2.3531 0.3425
H 0.2008 1.7970 0.0954
N -0.3297 0.6863 2.9265
N 0.0387 -1.1865 -1.2993
O 0.4990 -0.0678 -3.7251
C 0.2058 0.1362 -1.3757
O -0.5349 -1.5588 2.6794
C 0.1057 0.7475 -0.1161
C -0.3515 -0.4526 2.2026
O 0.6226 1.9596 -2.8113
H -0.1736 1.5806 2.5042
H -0.4669 0.6216 3.9180